Computed tautomeric equilibria (gas phase, 298.15 K, ±2 kJ/mol):

| tautomer A | tautomer B | ΔH (A to B) (kJ/mol) | ΔG (A to B) (kJ/mol) |
| --- | --- | --- | --- |
| COc1ccc(N)nc1 | COc1ccc(=N)[nH]c1 | 64 | 64 |
| C=CCOC(=O)Cc1ccc(C#N)cc1 | C=CCOC(O)=Cc1ccc(C#N)cc1 | 87 | 85 |